# Tautomers (calculated, gas phase, 298.15 K, ±0.4 to 0.9 kcal/mol)

tautomer A: tautomer B, ΔH (A to B) (kcal/mol), ΔG (A to B) (kcal/mol)
CC(=O)NCCc1cccc(Br)c1: CC(O)=NCCc1cccc(Br)c1, 13.8, 14.8
CC(=O)NCCc1cccc(Br)c1: C=C(O)NCCc1cccc(Br)c1, 24.9, 25.8
COCCC(O)(NC(C)=O)OC: C=C(O)NC(O)(CCOC)OC, 25.6, 26.3
COCCC(O)(NC(C)=O)OC: COCCC(O)(N=C(C)O)OC, 13.3, 14.0
CC(=O)NCC=NCC=O: CC(O)=NCC=NCC=O, 13.2, 14.6
CC(=O)NCC=NCC=O: CC(O)=NCC=NC=CO, 16.6, 18.5
CC(=O)NCC=NCC=O: C=C(O)NCC=NC=CO, 27.1, 28.7
CC(=O)NCC=NCC=O: CC(=O)NCC=NC=CO, 0.4, 1.1
C#CC1(NC(=O)NC(Sc2nnsn2)C(F)F)CCCCC1: C#CC1(N=C(O)NC(Sc2nnsn2)C(F)F)CCCCC1, 12.0, 12.6
C#CC1(NC(=O)NC(Sc2nnsn2)C(F)F)CCCCC1: C#CC1(NC(O)=NC(Sc2nnsn2)C(F)F)CCCCC1, 12.8, 13.5
CC(C)c1nc(C(N)=O)cc(S(C)(=O)=O)n1: CC(C)=C1N=C(C(=N)O)C=C(S(C)(=O)=O)N1, 31.3, 30.8
CC(C)c1nc(C(N)=O)cc(S(C)(=O)=O)n1: CC(C)=C1N=C(C(N)=O)C=C(S(C)(=O)=O)N1, 20.5, 19.4
CC(C)c1nc(C(N)=O)cc(S(C)(=O)=O)n1: CC(C)=C1N=C(S(C)(=O)=O)C=C(C(=N)O)N1, 34.4, 33.5
CC(C)c1nc(C(N)=O)cc(S(C)(=O)=O)n1: CC(C)c1nc(C(=N)O)cc(S(C)(=O)=O)n1, 11.7, 12.2
O=CC1CC(S)C(=O)O1: O=CC1CC(S)=C(O)O1, 19.2, 18.7
O=CC1CC(S)C(=O)O1: O=C1OC(=CO)CC1S, 6.0, 5.9
O=CC1CC(S)C(=O)O1: OC=C1CC(=S)C(O)O1, 29.9, 29.5
O=CC1CC(S)C(=O)O1: OC=C1C=C(S)C(O)O1, 21.1, 20.8